## Isomers, computed (gas phase, 298.15 K)

### C14H12FNO (±1.1 kJ/mol)

isomer: enthalpy above the lowest of these (kJ/mol)
Fc1ccc([C@H]2N[C@H]2Oc2ccccc2)cc1: 9
Fc1ccc([C@H]2N[C@@H]2Oc2ccccc2)cc1: 0

### C8H14FNO2 (±0.9 kJ/mol)

CO/C(CCF)=N/CCC(C)=O: 0
CO/C(CCF)=N\CCC(C)=O: 18

### C13H9N (±3 kJ/mol)

c1ccc2cc3ncccc3cc2c1: 29
C#Cc1cccc(-c2ccccc2)n1: 220
c1ccc2c(c1)ccc1cccnc12: 0
C#C[C@H]1C=C(c2ccc(C#N)cc2)C1: 371

### C11H18O2S (±1 kJ/mol)

C1CO[C@@H]2CO[C@@H]3SCCC[C@H]3[C@@H]2C1: 7
C1CO[C@H]2CO[C@H]3SCCC[C@@H]3[C@@H]2C1: 33
C1CO[C@H]2CO[C@@H]3SCCC[C@@H]3[C@@H]2C1: 0
C1CO[C@@H]2CO[C@H]3SCCC[C@@H]3[C@@H]2C1: 31

### C8H13NO5 (±3 kJ/mol)

CC(=O)OCC(=O)N(C)CCC(=O)O: 0
CC(=O)OCC(=O)N(C)COC(C)=O: 27
COC(=O)CC(=O)OC(=O)CN(C)C: 96
CO/C(CCC(=O)O)=N/COC(C)=O: 57

### C12H10N2O4 (±1.2 kJ/mol)

COC(=O)/C=N\OC(=O)Cc1ccc(C#N)cc1: 10
COC(=O)/C=N/OC(=O)Cc1ccc(C#N)cc1: 0

### C16H12N2 (±3 kJ/mol)

C(=C\c1cccc2ncncc12)/c1ccccc1: 3
c1ccc(/N=N/c2ccc3ccccc3c2)cc1: 59
c1ccc(/N=N/c2cccc3ccccc23)cc1: 67
C(=C\c1cnc2ccccc2n1)/c1ccccc1: 0

### C12H12ClNO (±1 kJ/mol)

NC(=O)/C=C\[C@H]1C[C@H]1c1ccc(Cl)cc1: 6
NC(=O)/C=C\[C@H]1C[C@@H]1c1ccc(Cl)cc1: 3
NC(=O)/C=C/[C@H]1C[C@@H]1c1ccc(Cl)cc1: 0
NC(=O)/C=C/[C@H]1C[C@H]1c1ccc(Cl)cc1: 2